## Isomers (calculated, isolated molecules, 298.15 K, from a machine-learned potential, ±1.2 kJ/mol)

### C12H13F3O

isomer                                enthalpy above the lowest of these (kJ/mol)
FC(F)(F)[C@@H]1C[C@@H](Cc2ccccc2)CO1  0
FC(F)(F)[C@@H]1C[C@H](Cc2ccccc2)CO1   0

### C16H16N2O4

isomer                                                        enthalpy above the lowest of these (kJ/mol)
CC(=O)[C@@]1(C)O[C@@H]2O[C@H](C#Cc3ccncn3)O[C@]23CC[C@@H]31   0
CC(=O)[C@@]1(C)O[C@@H]2O[C@@H](C#Cc3ccncn3)O[C@]23CC[C@@H]31  1
CC(=O)[C@@]1(C)O[C@H]2O[C@@H](C#Cc3ccncn3)O[C@@]23CC[C@H]31   3

### C11H11NO2

isomer                         enthalpy above the lowest of these (kJ/mol)
COc1ccc([C@@H](O)/C=C/C#N)cc1  0
COc1ccc([C@@H](O)/C=C\C#N)cc1  2

### C13H18N4O4S2

isomer                                                       enthalpy above the lowest of these (kJ/mol)
C=C[C@@H]1CC[C@@H](S(N)(=O)=O)C[C@H]1N(C(N)=O)C(=O)c1nccs1   0
C=C[C@@H]1CC[C@H](S(N)(=O)=O)C[C@H]1N(C(N)=O)C(=O)c1nccs1    5
C=C[C@@H]1CC[C@H](S(N)(=O)=O)C[C@@H]1N(C(N)=O)C(=O)c1nccs1   18
C=C[C@@H]1CC[C@@H](S(N)(=O)=O)C[C@@H]1N(C(N)=O)C(=O)c1nccs1  20